Bond lengths and angles (computed, isolated molecules, atoms numbered as in the SMILES, hydrogens last):

O=C(O)C/C(Cc1ccc(Cl)cc1)=N/O:

bond: length (Å)
- O1=C2: 1.203
- C2-O3: 1.346
- C2-C4: 1.506
- C4-C5: 1.498
- C5-C6: 1.507
- C6-C7: 1.506
- C7:C8: 1.396
- C8:C9: 1.389
- C9:C10: 1.389
- C10-Cl11: 1.732
- C10:C12: 1.387
- C12:C13: 1.391
- C5=N14: 1.279
- N14-O15: 1.402
- C13:C7: 1.393
- O3-H16: 0.965
- C4-H17: 1.089
- C4-H18: 1.091
- C6-H19: 1.091
- C6-H20: 1.088
- C8-H21: 1.083
- C9-H22: 1.080
- C12-H23: 1.080
- C13-H24: 1.082
- O15-H25: 0.960

angle: value (degrees)
- O1-C2-O3: 122.9
- O1-C2-C4: 126.1
- O3-C2-C4: 111.0
- C2-C4-C5: 112.7
- C4-C5-C6: 120.9
- C4-C5-N14: 114.6
- C6-C5-N14: 124.5
- C5-C6-C7: 113.0
- C6-C7-C8: 120.1
- C6-C7-C13: 121.3
- C8-C7-C13: 118.6
- C7-C8-C9: 121.2
- C8-C9-C10: 119.0
- C9-C10-Cl11: 119.4

O=C(O)C/C(Cc1ccc(Cl)cc1)=N\O:

bond: length (Å)
- O1=C2: 1.202
- C2-O3: 1.346
- C2-C4: 1.507
- C4-C5: 1.498
- C5-C6: 1.501
- C6-C7: 1.509
- C7:C8: 1.396
- C8:C9: 1.388
- C9:C10: 1.390
- C10-Cl11: 1.732
- C10:C12: 1.386
- C12:C13: 1.392
- C5=N14: 1.278
- N14-O15: 1.405
- C13:C7: 1.392
- O3-H16: 0.966
- C4-H17: 1.086
- C4-H18: 1.093
- C6-H19: 1.089
- C6-H20: 1.091
- C8-H21: 1.083
- C9-H22: 1.080
- C12-H23: 1.080
- C13-H24: 1.082
- O15-H25: 0.959

angle: value (degrees)
- O1-C2-O3: 122.9
- O1-C2-C4: 126.0
- O3-C2-C4: 111.0
- C2-C4-C5: 111.9
- C4-C5-C6: 119.1
- C4-C5-N14: 124.4
- C6-C5-N14: 116.5
- C5-C6-C7: 111.5
- C6-C7-C8: 120.0
- C6-C7-C13: 121.3
- C8-C7-C13: 118.7
- C7-C8-C9: 121.0
- C8-C9-C10: 119.1
- C9-C10-Cl11: 119.4

O=C(O)C/C(S)=N/O:

bond: length (Å)
- O1=C2: 1.199
- C2-O3: 1.349
- C2-C4: 1.510
- C4-C5: 1.495
- C5-S6: 1.749
- C5=N7: 1.279
- N7-O8: 1.399
- O3-H9: 0.965
- C4-H10: 1.090
- C4-H11: 1.090
- S6-H12: 1.337
- O8-H13: 0.960

angle: value (degrees)
- O1-C2-O3: 123.3
- O1-C2-C4: 126.3
- O3-C2-C4: 110.4
- C2-C4-C5: 112.9
- C4-C5-S6: 116.3
- C4-C5-N7: 116.5
- S6-C5-N7: 127.3
- C5-N7-O8: 112.2

O=C(O)C/C([SiH3])=N/O:

bond: length (Å)
- O1=C2: 1.203
- C2-O3: 1.345
- C2-C4: 1.505
- C4-C5: 1.501
- C5-Si6: 1.890
- C5=N7: 1.280
- N7-O8: 1.403
- O3-H9: 0.966
- C4-H10: 1.090
- C4-H11: 1.092
- Si6-H12: 1.473
- Si6-H13: 1.469
- Si6-H14: 1.474
- O8-H15: 0.960

angle: value (degrees)
- O1-C2-O3: 123.0
- O1-C2-C4: 125.3
- O3-C2-C4: 111.6
- C2-C4-C5: 111.3
- C4-C5-Si6: 122.7
- C4-C5-N7: 114.6
- Si6-C5-N7: 122.7
- C5-N7-O8: 110.4

O=C(O)CC/C(=N/O)[C@H]1CO1:

bond: length (Å)
- O1=C2: 1.205
- C2-O3: 1.347
- C2-C4: 1.504
- C4-C5: 1.517
- C5-C6: 1.503
- C6=N7: 1.277
- N7-O8: 1.407
- C6-C9: 1.483
- C9-C10: 1.467
- C10-O11: 1.428
- O11-C9: 1.429
- O3-H12: 0.965
- C4-H13: 1.087
- C4-H14: 1.091
- C5-H15: 1.088
- C5-H16: 1.091
- O8-H17: 0.959
- C9-H18: 1.080
- C10-H19: 1.081
- C10-H20: 1.083

angle: value (degrees)
- O1-C2-O3: 122.5
- O1-C2-C4: 125.6
- O3-C2-C4: 111.9
- C2-C4-C5: 111.2
- C4-C5-C6: 113.0
- C5-C6-N7: 117.7
- C5-C6-C9: 119.1
- N7-C6-C9: 123.2
- C6-N7-O8: 111.5
- C6-C9-C10: 119.0
- C6-C9-O11: 115.7
- C10-C9-O11: 59.1
- C9-C10-O11: 59.2
- C10-O11-C9: 61.8

O=C(O)CC/C(=N\O)[C@H]1CO1:

bond: length (Å)
- O1=C2: 1.205
- C2-O3: 1.347
- C2-C4: 1.501
- C4-C5: 1.525
- C5-C6: 1.503
- C6=N7: 1.279
- N7-O8: 1.407
- C6-C9: 1.486
- C9-C10: 1.457
- C10-O11: 1.433
- O11-C9: 1.438
- O3-H12: 0.965
- C4-H13: 1.091
- C4-H14: 1.089
- C5-H15: 1.089
- C5-H16: 1.090
- O8-H17: 0.959
- C9-H18: 1.082
- C10-H19: 1.080
- C10-H20: 1.082

angle: value (degrees)
- O1-C2-O3: 122.4
- O1-C2-C4: 126.0
- O3-C2-C4: 111.6
- C2-C4-C5: 113.0
- C4-C5-C6: 113.8
- C5-C6-N7: 124.7
- C5-C6-C9: 119.0
- N7-C6-C9: 116.2
- C6-N7-O8: 111.2
- C6-C9-C10: 121.0
- C6-C9-O11: 113.9
- C10-C9-O11: 59.4
- C9-C10-O11: 59.7
- C10-O11-C9: 61.0